**Computed torsional profiles of C#CCCC=C=C (isolated molecules, the rest relaxed at each angle, atoms numbered as in the SMILES, hydrogens last, machine-learned potential, ±0.1 kcal/mol)**

| C2-C3-C4-C5 angle (degrees) | energy (kcal/mol) |
| --- | --- |
| 0 | 4.7 |
| 30 | 2.2 |
| 60 | 0.0 |
| 90 | 1.7 |
| 120 | 3.5 |
| 150 | 1.6 |
| 180 | 0.2 |
| 210 | 1.6 |
| 240 | 3.5 |
| 270 | 1.7 |
| 300 | 0.0 |
| 330 | 2.2 |